Reaction energies, computed (gas phase, 298.15 K, ±2 kJ/mol)

| reaction | reaction enthalpy (kJ/mol) |
| --- | --- |
| CCNC(=O)CF + methane, C -> CCNC(C)=O + fluoromethane, CF | 20 |
| CCNC(=O)CF + chlorine, ClCl -> CC(Cl)NC(=O)CF + hydrogen chloride, Cl | -130 |
| CC1C(Cl)N1C#N + chlorine, ClCl -> N#CN1C(Cl)C1CCl + hydrogen chloride, Cl | -107 |
| CC1C(Cl)N1C#N + chlorine, ClCl -> CC1N(C#N)C1(Cl)Cl + hydrogen chloride, Cl | -101 |
| Oc1cscn1 + nitric acid, O[N+](=O)[O-] -> O=[N+]([O-])c1scnc1O + water, O | -116 |
| Oc1cscn1 + chlorine, ClCl -> Oc1ncsc1Cl + hydrogen chloride, Cl | -97 |
| CCCN=[N+]=[N-] + acetylene, C#C -> CCCn1ccnn1 | -278 |
| CCCN=[N+]=[N-] + chlorine, ClCl -> CCC(Cl)N=[N+]=[N-] + hydrogen chloride, Cl | -130 |